Relaxed molecules, computed positions (bohr). Atoms in the order of the SMILES, hydrogens last

**C#CC/C=C/P(=O)(O)O**

atom,x (bohr),y (bohr),z (bohr)
C1,-0.135,5.978,-2.296
C2,1.323,4.240,-2.092
C3,3.049,2.108,-1.822
C4,1.900,-0.185,-0.602
C5,-0.486,-0.375,0.182
P6,-1.507,-3.208,1.628
O7,0.406,-5.183,1.870
O8,-3.943,-3.842,0.012
O9,-2.724,-2.417,4.273
H10,-1.403,7.520,-2.488
H11,3.776,1.572,-3.679
H12,4.695,2.689,-0.720
H13,3.150,-1.791,-0.362
H14,-1.798,1.181,-0.022
H15,-4.698,-5.427,0.477
H16,-1.605,-2.857,5.634

**C#CCCC(=O)OC(=O)COC(F)(F)F**

atom,x (bohr),y (bohr),z (bohr)
C1,5.620,7.191,-0.534
C2,4.185,5.615,-1.334
C3,2.415,3.706,-2.252
C4,0.604,2.876,-0.173
C5,-1.249,0.958,-1.114
O6,-1.348,0.067,-3.191
O7,-2.957,0.350,0.745
C8,-4.406,-1.796,0.403
O9,-6.618,-1.757,0.780
C10,-2.993,-4.183,-0.327
O11,-0.377,-4.100,0.310
C12,0.167,-4.894,2.664
F13,-1.216,-3.708,4.415
F14,2.574,-4.435,3.097
F15,-0.251,-7.362,2.958
H16,6.899,8.580,0.146
H17,1.348,4.458,-3.845
H18,3.452,2.075,-2.959
H19,1.621,2.043,1.415
H20,-0.450,4.472,0.588
H21,-3.939,-5.770,0.571
H22,-3.078,-4.390,-2.365

**C[S@](=O)COC(=O)OCc1ccc(N)cc1**

atom,x (bohr),y (bohr),z (bohr)
C1,-3.441,-0.088,-2.335
S2,-5.718,-2.475,-3.116
O3,-7.616,-2.488,-1.065
C4,-3.671,-5.213,-2.684
O5,-2.353,-5.212,-0.358
C6,0.050,-4.407,-0.479
O7,1.185,-3.898,-2.383
O8,0.925,-4.274,1.862
C9,3.285,-2.892,2.097
C10,2.831,-0.117,1.809
C11,1.553,1.221,3.688
C12,1.008,3.764,3.402
C13,1.743,5.049,1.212
N14,1.303,7.631,0.969
C15,3.032,3.719,-0.669
C16,3.556,1.167,-0.371
H17,-4.415,1.705,-2.562
H18,-2.867,-0.318,-0.370
H19,-1.826,-0.208,-3.603
H20,-4.953,-6.817,-2.652
H21,-2.381,-5.305,-4.283
H22,3.931,-3.376,3.984
H23,4.615,-3.594,0.698
H24,0.958,0.250,5.388
H25,0.022,4.775,4.882
H26,1.262,8.270,-0.821
H27,-0.157,8.293,1.991
H28,3.623,4.693,-2.368
H29,4.513,0.148,-1.862

**Cc1ccc(COC(=O)C[S@](C)=O)cc1**

atom,x (bohr),y (bohr),z (bohr)
C1,1.478,-6.993,-2.385
C2,-0.007,-4.605,-1.985
C3,0.194,-2.592,-3.677
C4,-1.140,-0.367,-3.284
C5,-2.702,-0.096,-1.178
C6,-4.028,2.363,-0.714
O7,-2.208,4.276,0.012
C8,-1.393,4.128,2.411
O9,-2.285,2.755,3.991
C10,0.857,5.800,2.799
S11,3.562,4.742,0.924
C12,3.609,1.550,2.081
O13,5.770,6.040,2.045
C14,-2.909,-2.096,0.518
C15,-1.583,-4.328,0.108
H16,1.779,-7.351,-4.389
H17,0.507,-8.614,-1.574
H18,3.329,-6.861,-1.489
H19,1.395,-2.776,-5.321
H20,-0.958,1.179,-4.611
H21,-5.452,2.191,0.755
H22,-4.870,3.110,-2.431
H23,0.492,7.723,2.170
H24,1.457,5.772,4.766
H25,5.339,0.724,1.345
H26,3.643,1.571,4.137
H27,1.978,0.514,1.368
H28,-4.085,-1.889,2.175
H29,-1.768,-5.869,1.437

**CSC[C@](N)(C#N)c1ccncc1**

atom,x (bohr),y (bohr),z (bohr)
C1,-5.622,-0.905,-3.958
S2,-2.469,-0.548,-5.209
C3,-0.638,-1.233,-2.409
C4,0.356,1.127,-1.014
N5,-1.756,2.790,-0.443
C6,2.247,2.388,-2.658
N7,3.692,3.404,-3.945
C8,1.626,0.244,1.409
C9,0.202,-0.111,3.591
C10,1.393,-1.042,5.736
N11,3.842,-1.641,5.845
C12,5.184,-1.300,3.736
C13,4.179,-0.370,1.493
H14,-5.929,-2.837,-3.328
H15,-6.911,-0.496,-5.507
H16,-5.970,0.403,-2.414
H17,-1.808,-2.305,-1.100
H18,0.964,-2.402,-2.961
H19,-1.126,4.361,0.453
H20,-2.542,3.350,-2.100
H21,-1.787,0.343,3.618
H22,0.325,-1.322,7.458
H23,7.166,-1.785,3.844
H24,5.386,-0.111,-0.136

**CCC=C=Cc1ccncc1**

atom,x (bohr),y (bohr),z (bohr)
C1,2.415,1.164,6.221
C2,2.517,3.083,4.073
C3,0.031,3.247,2.700
C4,-0.275,2.713,0.310
C5,-0.551,2.120,-2.085
C6,-1.106,-0.444,-2.997
C7,-1.330,-0.918,-5.575
C8,-1.840,-3.361,-6.396
N9,-2.132,-5.330,-4.851
C10,-1.917,-4.860,-2.374
C11,-1.416,-2.496,-1.367
H12,2.021,-0.720,5.494
H13,4.203,1.104,7.236
H14,0.934,1.647,7.567
H15,3.998,2.585,2.732
H16,2.983,4.946,4.832
H17,-1.612,3.808,3.797
H18,-0.364,3.586,-3.505
H19,-1.111,0.594,-6.934
H20,-2.018,-3.755,-8.396
H21,-2.159,-6.469,-1.136
H22,-1.271,-2.246,0.657

**N#C/C=C(\CN)C1CC1**

atom,x (bohr),y (bohr),z (bohr)
N1,-3.580,-1.213,6.262
C2,-3.036,-0.434,4.289
C3,-2.390,0.567,1.864
C4,-0.237,-0.040,0.664
C5,1.687,-1.789,1.813
N6,4.023,-0.381,2.289
C7,0.412,0.939,-1.871
C8,-1.448,2.281,-3.529
C9,-0.689,-0.377,-4.161
H10,-3.733,1.870,1.050
H11,0.904,-2.700,3.491
H12,2.114,-3.261,0.434
H13,3.770,0.803,3.769
H14,5.423,-1.584,2.780
H15,2.371,1.493,-2.038
H16,-3.345,2.573,-2.842
H17,-0.727,3.789,-4.697
H18,-2.061,-1.845,-3.807
H19,0.539,-0.690,-5.758

**CC(=O)OCSC[S@](C)=O**

atom,x (bohr),y (bohr),z (bohr)
C1,3.151,6.011,-2.888
C2,2.438,3.563,-1.659
O3,3.041,1.492,-2.390
O4,0.998,3.963,0.400
C5,0.170,1.747,1.708
S6,-2.483,0.230,0.188
C7,-1.012,-2.571,-1.026
S8,-0.410,-5.000,1.336
C9,-3.634,-5.623,2.164
O10,0.736,-3.710,3.547
H11,3.948,7.296,-1.496
H12,1.459,6.890,-3.657
H13,4.494,5.651,-4.392
H14,-0.459,2.422,3.537
H15,1.687,0.389,1.929
H16,0.811,-2.092,-1.848
H17,-2.234,-3.383,-2.473
H18,-3.585,-6.985,3.699
H19,-4.505,-3.866,2.785
H20,-4.613,-6.422,0.539